**Computed tautomeric equilibria (gas phase, 298.15 K, from a machine-learned potential, ±2 kJ/mol)**

| tautomer A | tautomer B | ΔH (A to B) (kJ/mol) | ΔG (A to B) (kJ/mol) | B at equilibrium (%) |
| --- | --- | --- | --- | --- |
| COC(O)=C1CCCC(OS(C)(=O)=O)C1 | COC(=O)C1CCCC(OS(C)(=O)=O)C1 | -115 | -111 | >99 |
| COC(O)=C1CCCC(O[N+](=O)[O-])C1 | COC(=O)C1CCCC(O[N+](=O)[O-])C1 | -112 | -111 | >99 |
| COC(O)=C1CCCC(S)C1 | COC(=O)C1CCCC(S)C1 | -115 | -113 | >99 |
| COC(=O)C1CCCC(=[N+]([O-])O)C1 | COC(=O)C1CCCC([N+](=O)[O-])C1 | -50 | -47 | >99 |
| COC(O)=C1CCCC(=[N+]([O-])O)C1 | COC(=O)C1CCCC([N+](=O)[O-])C1 | -158 | -158 | >99 |
| COC(O)=C1CCCC([N+](=O)[O-])C1 | COC(=O)C1CCCC([N+](=O)[O-])C1 | -112 | -109 | >99 |
| COC(O)=C1CCCC(c2ccccc2)C1 | COC(=O)C1CCCC(c2ccccc2)C1 | -116 | -113 | >99 |
| COC1CCCC(=C(O)O)C1 | COC1CCCC(C(=O)O)C1 | -107 | -106 | >99 |